Relaxed molecules, computed positions (Å). Atoms in the order of the SMILES, hydrogens last

**C=C[C@@](N)(C#N)CB(O)O**

Bonds of each atom but hydrogen, with their lengths:
C1: C2 1.330, H11 1.082, H12 1.080
C2: C1 1.330, C3 1.510, H13 1.083
C3: C2 1.510, N4 1.474, C5 1.480, C7 1.540
N4: C3 1.474, H14 1.014, H15 1.014
C5: C3 1.480, N6 1.157
N6: C5 1.157
C7: C3 1.540, B8 1.589, H16 1.095, H17 1.090
B8: C7 1.589, O9 1.361, O10 1.357
O9: B8 1.361, H18 0.960
O10: B8 1.357, H19 0.972

Double bond: C1=C2
Triple bond: C5#N6

| atom | x (Å) | y (Å) | z (Å) |
| --- | --- | --- | --- |
| C1 | 1.046 | 0.135 | 2.388 |
| C2 | 0.189 | -0.017 | 1.382 |
| C3 | 0.303 | 0.637 | 0.026 |
| N4 | -0.923 | 1.423 | -0.199 |
| C5 | 1.497 | 1.510 | -0.021 |
| N6 | 2.409 | 2.219 | -0.077 |
| C7 | 0.416 | -0.428 | -1.080 |
| B8 | -0.835 | -1.401 | -1.195 |
| O9 | -0.611 | -2.650 | -1.687 |
| O10 | -2.094 | -1.029 | -0.851 |
| H11 | 1.919 | 0.768 | 2.303 |
| H12 | 0.890 | -0.384 | 3.322 |
| H13 | -0.681 | -0.654 | 1.486 |
| H14 | -0.844 | 1.942 | -1.066 |
| H15 | -1.037 | 2.102 | 0.545 |
| H16 | 0.540 | 0.084 | -2.040 |
| H17 | 1.328 | -1.004 | -0.925 |
| H18 | -1.428 | -3.148 | -1.766 |
| H19 | -2.084 | -0.106 | -0.546 |

**C=C[C@@H](CF)S/C=C/SC**

Bonds of each atom but hydrogen, with their lengths:
C1: C2 1.331, H11 1.081, H12 1.080
C2: C1 1.331, C3 1.497, H13 1.084
C3: C2 1.497, C4 1.513, S6 1.828, H14 1.093
C4: C3 1.513, F5 1.388, H15 1.087, H16 1.091
F5: C4 1.388
S6: C3 1.828, C7 1.750
C7: S6 1.750, C8 1.339, H17 1.084
C8: C7 1.339, S9 1.747, H18 1.085
S9: C8 1.747, C10 1.802
C10: S9 1.802, H19 1.086, H20 1.086, H21 1.087

Double bonds: C1=C2, C7=C8

| atom | x (Å) | y (Å) | z (Å) |
| --- | --- | --- | --- |
| C1 | 2.774 | 0.981 | -0.629 |
| C2 | 2.289 | 0.027 | -1.421 |
| C3 | 1.590 | -1.214 | -0.960 |
| C4 | 1.596 | -1.455 | 0.534 |
| F5 | 2.898 | -1.607 | 0.991 |
| S6 | -0.139 | -1.236 | -1.554 |
| C7 | -0.760 | 0.206 | -0.780 |
| C8 | -1.985 | 0.229 | -0.239 |
| S9 | -2.751 | 1.718 | 0.258 |
| C10 | -3.689 | 1.103 | 1.669 |
| H11 | 2.737 | 0.911 | 0.449 |
| H12 | 3.248 | 1.855 | -1.050 |
| H13 | 2.363 | 0.133 | -2.497 |
| H14 | 2.027 | -2.083 | -1.458 |
| H15 | 1.050 | -2.366 | 0.767 |
| H16 | 1.144 | -0.618 | 1.068 |
| H17 | -0.150 | 1.100 | -0.836 |
| H18 | -2.579 | -0.676 | -0.167 |
| H19 | -3.026 | 0.778 | 2.466 |
| H20 | -4.302 | 1.927 | 2.023 |
| H21 | -4.338 | 0.286 | 1.364 |

**OCC1CCCCC1**

Bonds of each atom but hydrogen, with their lengths:
O1: C2 1.422, H9 0.958
C2: O1 1.422, C3 1.513, H10 1.095, H11 1.096
C3: C2 1.513, C4 1.525, C8 1.526, H12 1.097
C4: C3 1.525, C5 1.525, H13 1.096, H14 1.089
C5: C4 1.525, C6 1.525, H15 1.094, H16 1.091
C6: C5 1.525, C7 1.525, H17 1.091, H18 1.094
C7: C6 1.525, C8 1.525, H19 1.094, H20 1.091
C8: C3 1.526, C7 1.525, H21 1.093, H22 1.096

| atom | x (Å) | y (Å) | z (Å) |
| --- | --- | --- | --- |
| O1 | -2.362 | 1.026 | -1.742 |
| C2 | -2.126 | 0.119 | -0.672 |
| C3 | -0.745 | 0.378 | -0.112 |
| C4 | 0.340 | 0.129 | -1.155 |
| C5 | 1.733 | 0.361 | -0.580 |
| C6 | 1.967 | -0.500 | 0.657 |
| C7 | 0.887 | -0.253 | 1.705 |
| C8 | -0.505 | -0.483 | 1.125 |
| H9 | -3.214 | 0.823 | -2.130 |
| H10 | -2.876 | 0.253 | 0.115 |
| H11 | -2.186 | -0.917 | -1.025 |
| H12 | -0.703 | 1.433 | 0.186 |
| H13 | 0.260 | -0.910 | -1.495 |
| H14 | 0.168 | 0.763 | -2.024 |
| H15 | 1.838 | 1.416 | -0.311 |
| H16 | 2.490 | 0.153 | -1.337 |
| H17 | 2.955 | -0.303 | 1.076 |
| H18 | 1.948 | -1.555 | 0.367 |
| H19 | 0.961 | 0.780 | 2.058 |
| H20 | 1.046 | -0.896 | 2.572 |
| H21 | -1.268 | -0.278 | 1.880 |
| H22 | -0.606 | -1.538 | 0.847 |

**CC(=O)N/C=C/C(=O)CBr**

Bonds of each atom but hydrogen, with their lengths:
C1: C2 1.504, H11 1.086, H12 1.089, H13 1.089
C2: C1 1.504, O3 1.210, N4 1.385
O3: C2 1.210
N4: C2 1.385, C5 1.378, H14 1.005
C5: N4 1.378, C6 1.342, H15 1.080
C6: C5 1.342, C7 1.463, H16 1.083
C7: C6 1.463, O8 1.217, C9 1.515
O8: C7 1.217
C9: C7 1.515, Br10 1.944, H17 1.086, H18 1.083
Br10: C9 1.944

Double bonds: C2=O3, C5=C6, C7=O8

| atom | x (Å) | y (Å) | z (Å) |
| --- | --- | --- | --- |
| C1 | -2.872 | -0.771 | 1.854 |
| C2 | -1.905 | 0.031 | 1.027 |
| O3 | -2.087 | 1.188 | 0.725 |
| N4 | -0.757 | -0.647 | 0.653 |
| C5 | 0.245 | -0.047 | -0.078 |
| C6 | 1.384 | -0.665 | -0.426 |
| C7 | 2.451 | -0.023 | -1.194 |
| O8 | 3.484 | -0.615 | -1.446 |
| C9 | 2.287 | 1.408 | -1.665 |
| Br10 | 1.050 | 1.484 | -3.163 |
| H11 | -3.883 | -0.485 | 1.580 |
| H12 | -2.721 | -0.521 | 2.903 |
| H13 | -2.746 | -1.845 | 1.728 |
| H14 | -0.647 | -1.606 | 0.933 |
| H15 | 0.010 | 0.971 | -0.352 |
| H16 | 1.579 | -1.692 | -0.144 |
| H17 | 1.887 | 2.069 | -0.902 |
| H18 | 3.241 | 1.766 | -2.032 |